## Proton affinities, calculated (isolated molecules, 298.15 K, machine-learned potential, ±2 kJ/mol)

### Nc1ccc(-c2cccc(OP(=O)(O)O)c2)cc1

ion formed: atom; proton affinity (kJ/mol)
- [NH3+]c1ccc(-c2cccc(OP(=O)(O)O)c2)cc1: N; 888
- Nc1ccc(-c2cccc(OP(O)(O)=[OH+])c2)cc1: O; 870
- Nc1ccc(-c2cccc([OH+]P(=O)(O)O)c2)cc1: O; 756
- Nc1ccc(-c2cccc(OP(=O)(O)[OH2+])c2)cc1: O; 740

### Nc1cccc(OP(=O)(O)O)c1

- [NH3+]c1cccc(OP(=O)(O)O)c1: N; 880
- Nc1cccc(OP(O)(O)=[OH+])c1: O; 867
- Nc1cccc([OH+]P(=O)(O)O)c1: O; 752
- Nc1cccc(OP(=O)(O)[OH2+])c1: O; 724

### O=Cc1cccc(OP(=O)(O)O)c1

- O=Cc1cccc(OP(O)(O)=[OH+])c1: O; 845
- O=P(O)(O)Oc1cccc(C=[OH+])c1: O; 837
- O=Cc1cccc([OH+]P(=O)(O)O)c1: O; 723
- O=Cc1cccc(OP(=O)(O)[OH2+])c1: O; 704